One bond to hydrogen stretched or pressed, calculated positions (Å) and forces (meV/Å, ±9). Atoms in the order of the SMILES, hydrogens last

molecule                    bond    relaxed length (Å)  length (Å)  force on H, away from its neighbour (meV/Å)  energy above the relaxed shape (meV)
C=CO[C@H](/C=C/CF)c1ccncc1  C7–H21  1.091               1.003       3714                                         150

C=CO[C@H](/C=C/CF)c1ccncc1

26
positions, forces
C 2.262 0.952 -1.940 2 -5 -14
C 1.787 1.723 -0.963 -24 4 20
O 0.647 1.559 -0.242 9 -1 6
C -0.184 0.468 -0.597 -6 9 -29
C -1.525 0.663 0.046 -4 16 -11
C -1.842 1.690 0.827 66 -38 22
C -3.176 1.859 1.469 1530 -2992 1042
F -4.038 0.834 1.123 -42 -87 -15
C 0.403 -0.857 -0.162 19 -25 25
C 0.245 -2.001 -0.933 -10 11 -21
C 0.767 -3.204 -0.469 -13 2 -1
N 1.420 -3.331 0.686 16 35 36
C 1.564 -2.222 1.420 -10 -33 -31
C 1.077 -0.977 1.048 -9 -26 -27
H 3.185 1.245 -2.414 10 8 -3
H 1.788 0.043 -2.272 -3 -7 -3
H 2.303 2.613 -0.635 6 4 2
H -0.309 0.455 -1.686 3 -2 6
H -2.253 -0.114 -0.151 1 -11 4
H -1.115 2.467 1.030 -10 -10 -5
H -3.601 2.722 1.186 -1591 3182 -1067
H -3.084 1.859 2.556 41 -58 31
H -0.267 -1.962 -1.887 7 -3 16
H 0.660 -4.106 -1.057 -7 -1 -5
H 2.096 -2.340 2.355 5 0 6
H 1.226 -0.115 1.682 7 26 14